Proton affinities (calculated, gas phase, 298.15 K, machine-learned potential, ±1.9 kJ/mol)

CC(N)C(=O)OCCO

| ion formed | atom | proton affinity (kJ/mol) |
| --- | --- | --- |
| CC([NH3+])C(=O)OCCO | N | 926 |
| CC(N)C(=[OH+])OCCO | O | 895 |

CC(N)C(=O)OCO

| ion formed | atom | proton affinity (kJ/mol) |
| --- | --- | --- |
| CC([NH3+])C(=O)OCO | N | 908 |
| CC(N)C(=[OH+])OCO | O | 872 |

CC(N)C(=O)OCS

| ion formed | atom | proton affinity (kJ/mol) |
| --- | --- | --- |
| CC([NH3+])C(=O)OCS | N | 912 |
| CC(N)C(=[OH+])OCS | O | 875 |
| CC(N)C(=O)OC[SH2+] | S | 774 |